**Deprotonation enthalpies (calculated, isolated molecules, 298.15 K, machine-learned potential, ±0.5 kcal/mol)**

OCCc1cc2cccnc2cn1

{"ion_formed": "[O-]CCc1cc2cccnc2cn1", "atom": "O", "deprotonation_enthalpy_kcal_per_mol": 368.6}

COCCC(=O)C[SiH3]

{"ion_formed": "COCCC(=O)[CH-][SiH3]", "atom": "C", "deprotonation_enthalpy_kcal_per_mol": 351.3}

CCC(C)CN

{"ion_formed": "CCC(C)C[NH-]", "atom": "N", "deprotonation_enthalpy_kcal_per_mol": 395.3}